Conformers (calculated, isolated molecules, atoms numbered as in the SMILES, hydrogens last, machine-learned potential, ±0.4 kJ/mol)

**C1COCN[C@H]2CC[C@@H]2C1**

{"conformer": "1", "shape": "differs in other angles", "relative_energy_kj_per_mol": 0.00}
{"conformer": "2", "shape": "differs in other angles", "relative_energy_kj_per_mol": 14.18}
{"conformer": "3", "shape": "differs in other angles", "relative_energy_kj_per_mol": 16.86}

**C1COCN[C@H]2CCC[C@@H]2C1**

{"conformer": "1", "shape": "differs in other angles", "relative_energy_kj_per_mol": 0.00}
{"conformer": "2", "shape": "differs in other angles", "relative_energy_kj_per_mol": 5.62}
{"conformer": "3", "shape": "differs in other angles", "relative_energy_kj_per_mol": 7.56}
{"conformer": "4", "shape": "differs in other angles", "relative_energy_kj_per_mol": 13.56}
{"conformer": "5", "shape": "differs in other angles", "relative_energy_kj_per_mol": 19.46}